Computed enthalpies of isomers (isolated molecules, 298.15 K)

**C12H11ClF2O (±0.3 kcal/mol)**

isomer                              ΔH relative to the lowest isomer listed (kcal/mol)
C=CO[C@@H](/C=C/C(F)F)c1ccc(Cl)cc1  0.0
C=CO[C@@H](/C=C\C(F)F)c1ccc(Cl)cc1  1.8

**C7H10O2 (±0.19 kcal/mol)**

isomer                     ΔH relative to the lowest isomer listed (kcal/mol)
C=C[C@@H]1CC[C@H]1C(=O)O   0.0
C=C[C@@H]1CC[C@@H]1C(=O)O  0.7

**C16H17N3O2S (±0.3 kcal/mol)**

isomer                                         ΔH relative to the lowest isomer listed (kcal/mol)
CS[C@@]1(CC(=O)c2ncno2)C[C@H]1C/C=N/c1ccccc1   0.0
CS[C@@]1(CC(=O)c2ncno2)C[C@@H]1C/C=N/c1ccccc1  1.5
CS[C@@]1(CC(=O)c2ncno2)C[C@H]1C/C=N\c1ccccc1   3.3
CS[C@@]1(CC(=O)c2ncno2)C[C@@H]1C/C=N\c1ccccc1  3.5

**C6H8O3 (±0.19 kcal/mol)**

isomer              ΔH relative to the lowest isomer listed (kcal/mol)
CC(=O)/C=C/OC(C)=O  0.0
CC(=O)/C=C\OC(C)=O  1.6

**C13H19F3O (±0.3 kcal/mol)**

isomer                                       ΔH relative to the lowest isomer listed (kcal/mol)
C#C[C@@H]1CCC[C@H]([C@@H](C)COC(F)(F)F)CC1   0.0
C#C[C@@H]1CCC[C@@H]([C@H](C)COC(F)(F)F)CC1   0.1
C#C[C@@H]1CCC[C@H]([C@H](C)COC(F)(F)F)CC1    0.6
C#C[C@@H]1CCC[C@@H]([C@@H](C)COC(F)(F)F)CC1  0.8

**C16H17N5O2 (±1 kcal/mol)**

isomer                                        ΔH relative to the lowest isomer listed (kcal/mol)
O=C(Cc1c[nH]c(Cc2cnno2)c1)c1nc2c([nH]1)CCCC2  0.0
Cc1cccc(C(=O)c2cc(C(=O)N[C@@H]3CCCN3)nnn2)c1  3.9
C(=N\[C@@H]1Oc2cnnnc2O1)/c1cccc(NC2CCCC2)c1   35.3

**C12H23NO2S (±0.7 kcal/mol)**

isomer                                       ΔH relative to the lowest isomer listed (kcal/mol)
O=S(=O)(NC1CCCCC1)C1CCCCC1                   0.0
C[C@@H](CO[C@@H]1CCSCO1)[C@H]1CCCCN1         19.2
CCO[C@@]12[C@@H](CO)CN[C@@H]1CSC[C@@H]2CC    19.5
C1CC[C@@H](CO[C@@H]2CCOCCN2)CSC1             32.6
CC(C)[C@@]12CCCN[C@H](CO)C[C@@H]1CSO2        33.5
CS[C@@]12CCCC[C@@H]1OC[C@@H](C)[C@@H](NO)C2  46.9

**C3H5NOS (±0.3 kcal/mol)**

isomer            ΔH relative to the lowest isomer listed (kcal/mol)
CC(=O)/N=C/S      0.0
O=C1C[C@@H](S)N1  1.7
O/C=C\C=N\S       18.2